## Vibrations of COc1ncccc1[Si](C)(C)[C@@H](Cl)NS(=O)(=O)C1CCCCC1, C15H25ClN2O3SSi, calculated (gas phase, harmonic)

Frequencies (harmonic, cm-1): 13, 19, 26, 41, 56, 63, 77, 110, 111, 128, 131, 136, 151, 169, 174, 185, 188, 201, 209, 223, 230, 244, 273, 282, 294, 321, 338, 366, 371, 382, 434, 439, 459, 476, 490, 502, 520, 555, 584, 594, 623, 656, 665, 705, 710, 748, 762, 774, 791, 804, 807, 807, 837, 842, 859, 866, 871, 911, 914, 929, 943, 975, 995, 1036, 1049, 1054, 1071, 1073, 1096, 1114, 1127, 1150, 1152, 1156, 1178, 1185, 1186, 1212, 1215, 1252, 1266, 1282, 1292, 1292, 1295, 1296, 1309, 1312, 1328, 1329, 1368, 1376, 1380, 1390, 1391, 1396, 1426, 1457, 1460, 1466, 1473, 1479, 1486, 1491, 1492, 1495, 1499, 1501, 1509, 1512, 1516, 1617, 1623, 3019, 3021, 3026, 3028, 3031, 3032, 3036, 3049, 3059, 3079, 3081, 3085, 3101, 3104, 3109, 3110, 3112, 3127, 3131, 3146, 3165, 3179, 3184, 3216, 3511
Zero-point energy: 1036 kJ/mol
Entropy at 298.15 K (vibrations below 60 cm^-1 counted as 60): 710.8 J/(mol K)
Rotational constants (GHz): 0.323, 0.138, 0.132